Conformers, computed (gas phase, atoms numbered as in the SMILES, hydrogens last, from a machine-learned potential, ±0.4 kJ/mol):

CC(=O)[C@@H]1C[C@@H](N)CC[C@H]1C:

| conformer | shape | relative energy (kJ/mol) |
| --- | --- | --- |
| 1 | C1-C2-C4-C5 -98°; C5-C6-N7-H19 -63°; C2 on C4 equatorial; N7 on C6 axial; C11 on C10 equatorial | 0.00 |
| 2 | C1-C2-C4-C5 -94°; C5-C6-N7-H19 -58°; C2 on C4 equatorial; N7 on C6 axial; C11 on C10 equatorial | 4.44 |
| 3 | C1-C2-C4-C5 75°; C5-C6-N7-H19 60°; C2 on C4 equatorial; N7 on C6 axial; C11 on C10 equatorial | 7.48 |
| 4 | C1-C2-C4-C5 52°; C5-C6-N7-H19 66°; C2 on C4 equatorial; N7 on C6 axial; C11 on C10 equatorial | 8.58 |
| 5 | C1-C2-C4-C5 -160°; C5-C6-N7-H19 -64°; C2 on C4 axial; N7 on C6 equatorial; C11 on C10 axial | 9.57 |

CC(=O)[C@@H]1C[C@H](N)CC[C@@H]1C:

| conformer | shape | relative energy (kJ/mol) |
| --- | --- | --- |
| 1 | C1-C2-C4-C5 -174°; C5-C6-N7-H19 58°; C2 on C4 equatorial; N7 on C6 equatorial; C11 on C10 axial | 0.00 |
| 2 | C1-C2-C4-C5 -172°; C5-C6-N7-H19 56°; C2 on C4 equatorial; N7 on C6 equatorial; C11 on C10 axial | 0.32 |
| 3 | C1-C2-C4-C5 -78°; C5-C6-N7-H19 -75°; C2 on C4 axial; N7 on C6 axial; C11 on C10 equatorial; hydrogen bond N7-H···O3 2.25 Å | 4.51 |
| 4 | C1-C2-C4-C5 19°; C5-C6-N7-H19 -180°; C2 on C4 equatorial; N7 on C6 equatorial; C11 on C10 axial | 4.58 |
| 5 | C1-C2-C4-C5 -38°; C5-C6-N7-H19 -63°; C2 on C4 equatorial; N7 on C6 equatorial; C11 on C10 axial | 5.54 |

NCCC(=O)OCCF:

| conformer | shape | relative energy (kJ/mol) |
| --- | --- | --- |
| 1 | H10-N1-C2-C3 169°; N1-C2-C3-C4 66°; C2-C3-C4-O5 0°; C3-C4-O6-C7 179°; C4-O6-C7-C8 80° | 0.00 |
| 2 | H10-N1-C2-C3 74°; N1-C2-C3-C4 -66°; C2-C3-C4-O5 1°; C3-C4-O6-C7 -179°; C4-O6-C7-C8 82° | 0.41 |
| 3 | H10-N1-C2-C3 61°; N1-C2-C3-C4 -64°; C2-C3-C4-O5 -6°; C3-C4-O6-C7 179°; C4-O6-C7-C8 81° | 2.86 |
| 4 | H10-N1-C2-C3 75°; N1-C2-C3-C4 -65°; C2-C3-C4-O5 -4°; C3-C4-O6-C7 179°; C4-O6-C7-C8 84° | 3.79 |
| 5 | H10-N1-C2-C3 168°; N1-C2-C3-C4 66°; C2-C3-C4-O5 2°; C3-C4-O6-C7 180°; C4-O6-C7-C8 179° | 4.23 |

N#Cc1ccc(/C=C/C=C\S)cc1:

| conformer | shape | relative energy (kJ/mol) |
| --- | --- | --- |
| 1 | C5-C6-C7-C8 172°; C7-C8-C9-C10 178°; C9-C10-S11-H20 170° | 0.00 |
| 2 | C5-C6-C7-C8 9°; C7-C8-C9-C10 -179°; C9-C10-S11-H20 3° | 3.44 |
| 3 | C5-C6-C7-C8 -165°; C7-C8-C9-C10 23°; C9-C10-S11-H20 169° | 11.01 |
| 4 | C5-C6-C7-C8 -173°; C7-C8-C9-C10 -6°; C9-C10-S11-H20 -177° | 11.69 |
| 5 | C5-C6-C7-C8 -163°; C7-C8-C9-C10 38°; C9-C10-S11-H20 9° | 14.65 |

N#Cc1ccc(/C=C\C=C/S)cc1:

| conformer | shape | relative energy (kJ/mol) |
| --- | --- | --- |
| 1 | C5-C6-C7-C8 -144°; C7-C8-C9-C10 -170°; C9-C10-S11-H20 -165° | 0.00 |
| 2 | C5-C6-C7-C8 35°; C7-C8-C9-C10 -166°; C9-C10-S11-H20 14° | 2.38 |
| 3 | C5-C6-C7-C8 -88°; C7-C8-C9-C10 -178°; C9-C10-S11-H20 -172° | 8.54 |
| 4 | C5-C6-C7-C8 -160°; C7-C8-C9-C10 52°; C9-C10-S11-H20 4° | 10.25 |

N#Cc1ccc(/C=C\C=C\S)cc1:

| conformer | shape | relative energy (kJ/mol) |
| --- | --- | --- |
| 1 | C5-C6-C7-C8 142°; C7-C8-C9-C10 176°; C9-C10-S11-H20 0° | 0.00 |
| 2 | C5-C6-C7-C8 143°; C7-C8-C9-C10 175°; C9-C10-S11-H20 -176° | 1.28 |
| 3 | C5-C6-C7-C8 -43°; C7-C8-C9-C10 -38°; C9-C10-S11-H20 -1° | 15.68 |
| 4 | C5-C6-C7-C8 141°; C7-C8-C9-C10 -39°; C9-C10-S11-H20 162° | 15.69 |